Computed isomers of C14H23N5O (gas phase, 298.15 K, ±1.3 kJ/mol)

isomer: relative enthalpy (kJ/mol)
CNN[C@@H]1C[C@@H](C(N)=O)CC[C@@H]1NCc1cccnc1: 0.0
CNN[C@@H]1C[C@H](C(N)=O)CC[C@H]1NCc1cccnc1: 6.6
CNN[C@@H]1C[C@H](C(N)=O)CC[C@@H]1NCc1cccnc1: 8.5
CNN[C@@H]1C[C@@H](C(N)=O)CC[C@H]1NCc1cccnc1: 21.5